Geometry and vibrations of C[Si](C)(C)CC(=O)C(=O)C[N+](=O)[O-], C7H13NO4Si, calculated (gas phase, Å, at the energy minimum):

Frequencies (harmonic, cm-1): 41, 49, 55, 61, 90, 107, 142, 146, 159, 165, 171, 186, 214, 221, 252, 268, 359, 393, 432, 500, 568, 570, 609, 662, 686, 688, 699, 711, 722, 748, 776, 809, 840, 873, 874, 892, 948, 970, 1058, 1129, 1160, 1233, 1292, 1296, 1302, 1315, 1343, 1409, 1442, 1452, 1455, 1459, 1461, 1469, 1472, 1478, 1618, 1739, 1782, 3029, 3030, 3031, 3060, 3111, 3111, 3112, 3113, 3115, 3120, 3127, 3132, 3184
Zero-point energy: 522.2 kJ/mol
Entropy at 298.15 K (vibrations below 60 cm^-1 counted as 60): 542.9 J/(mol K)
Rotational constants (GHz): 1.160, 0.457, 0.426

26
C[Si](C)(C)CC(=O)C(=O)C[N+](=O)[O-] C7H13NO4Si
C 1.0347 1.9005 0.7712
O -2.3846 0.7827 0.5719
H -2.9097 -2.0459 1.7904
C 3.0337 0.5767 -1.1518
H 3.7508 0.4474 -0.3403
Si 1.2808 0.5809 -0.5160
N -2.9924 -0.0326 1.2564
H -0.9478 0.8406 -1.5658
H 1.8408 -1.2581 1.0274
H 1.7277 1.7755 1.6040
C -2.8219 -1.4642 0.8788
H 0.1427 -0.0677 -2.6167
C -0.2568 -1.2279 1.0160
H 3.2610 1.5203 -1.6500
O -3.7405 0.2286 2.1752
O -1.3842 -2.1972 -0.8797
C 1.0318 -1.1253 0.3094
H 3.1913 -0.2258 -1.8735
O -0.4475 -0.9972 2.1938
H 0.2984 1.6850 -2.4818
H 1.2018 2.8888 0.3401
H -3.6214 -1.7018 0.1832
C -1.4800 -1.6614 0.1953
H 1.0924 -1.8716 -0.4833
C 0.0789 0.7727 -1.9245
H 0.0201 1.8769 1.1703